## Isomers of C6H8O2, calculated (isolated molecules, 298.15 K, ±0.18 kcal/mol)

isomer,enthalpy above the lowest of these (kcal/mol)
O/C=C/C=C/[C@H]1CO1,0.0
O/C=C\C=C\[C@H]1CO1,0.5
O/C=C/C=C\[C@H]1CO1,1.4
O/C=C\C=C/[C@H]1CO1,1.7